**Effects of one substituent, calculated (gas phase, 298.15 K, ±2 kJ/mol)**

**Bond dissociation enthalpy**

{"substituent": "hydroxy", "molecule": "Oc1cccc2ccc(C(F)(F)F)cc12", "product": "Oc1cccc2c[c]c(C(F)(F)F)cc12 + [H]", "bond_dissociation_enthalpy_kj_per_mol": 477.8}
{"substituent": "cyclopropyl", "molecule": "FC(F)(F)c1ccc2cccc(C3CC3)c2c1", "product": "FC(F)(F)c1[c]cc2cccc(C3CC3)c2c1 + [H]", "bond_dissociation_enthalpy_kj_per_mol": 477.9}
{"substituent": "isopropyl", "molecule": "CC(C)c1cccc2ccc(C(F)(F)F)cc12", "product": "CC(C)c1cccc2c[c]c(C(F)(F)F)cc12 + [H]", "bond_dissociation_enthalpy_kj_per_mol": 478.2}
{"substituent": "vinyl", "molecule": "C=Cc1cccc2ccc(C(F)(F)F)cc12", "product": "C=Cc1cccc2c[c]c(C(F)(F)F)cc12 + [H]", "bond_dissociation_enthalpy_kj_per_mol": 478.2}
{"substituent": "methoxycarbonyl", "molecule": "COC(=O)c1cccc2ccc(C(F)(F)F)cc12", "product": "COC(=O)c1cccc2c[c]c(C(F)(F)F)cc12 + [H]", "bond_dissociation_enthalpy_kj_per_mol": 478.3}
{"substituent": "acetoxy", "molecule": "CC(=O)Oc1cccc2ccc(C(F)(F)F)cc12", "product": "CC(=O)Oc1cccc2c[c]c(C(F)(F)F)cc12 + [H]", "bond_dissociation_enthalpy_kj_per_mol": 478.5}
{"substituent": "acetamido", "molecule": "CC(=O)Nc1cccc2ccc(C(F)(F)F)cc12", "product": "CC(=O)Nc1cccc2c[c]c(C(F)(F)F)cc12 + [H]", "bond_dissociation_enthalpy_kj_per_mol": 479.1}
{"substituent": "nitro", "molecule": "O=[N+]([O-])c1cccc2ccc(C(F)(F)F)cc12", "product": "O=[N+]([O-])c1cccc2c[c]c(C(F)(F)F)cc12 + [H]", "bond_dissociation_enthalpy_kj_per_mol": 479.5}

{"substituent": "methylthio", "molecule": "CSC(O)(C#N)C[N+](=O)[O-]", "product": "CSC(O)(C#N)[CH][N+](=O)[O-] + [H]", "bond_dissociation_enthalpy_kj_per_mol": 417.6}
{"substituent": "methylsulfonyl", "molecule": "CS(=O)(=O)C(O)(C#N)C[N+](=O)[O-]", "product": "CS(=O)(=O)C(O)(C#N)[CH][N+](=O)[O-] + [H]", "bond_dissociation_enthalpy_kj_per_mol": 419.0}
{"substituent": "methyl", "molecule": "CC(O)(C#N)C[N+](=O)[O-]", "product": "CC(O)(C#N)[CH][N+](=O)[O-] + [H]", "bond_dissociation_enthalpy_kj_per_mol": 419.9}
{"substituent": "amino", "molecule": "N#CC(N)(O)C[N+](=O)[O-]", "product": "N#CC(N)(O)[CH][N+](=O)[O-] + [H]", "bond_dissociation_enthalpy_kj_per_mol": 420.7}
{"substituent": "H", "molecule": "N#CC(O)C[N+](=O)[O-]", "product": "N#CC(O)[CH][N+](=O)[O-] + [H]", "bond_dissociation_enthalpy_kj_per_mol": 420.8}
{"substituent": "vinyl", "molecule": "C=CC(O)(C#N)C[N+](=O)[O-]", "product": "C=CC(O)(C#N)[CH][N+](=O)[O-] + [H]", "bond_dissociation_enthalpy_kj_per_mol": 421.4}
{"substituent": "4-methylphenyl", "molecule": "Cc1ccc(C(O)(C#N)C[N+](=O)[O-])cc1", "product": "Cc1ccc(C(O)(C#N)[CH][N+](=O)[O-])cc1 + [H]", "bond_dissociation_enthalpy_kj_per_mol": 422.1}
{"substituent": "acetyl", "molecule": "CC(=O)C(O)(C#N)C[N+](=O)[O-]", "product": "CC(=O)C(O)(C#N)[CH][N+](=O)[O-] + [H]", "bond_dissociation_enthalpy_kj_per_mol": 426.4}

**Proton affinity**

{"substituent": "trifluoromethyl", "molecule": "O=C(CC(F)(F)F)OCF", "product": "[OH+]=C(CC(F)(F)F)OCF", "proton_affinity_kj_per_mol": 766.7}
{"substituent": "bromo", "molecule": "O=C(CBr)OCF", "product": "[OH+]=C(CBr)OCF", "proton_affinity_kj_per_mol": 786.7}
{"substituent": "nitroamino", "molecule": "O=C(CN[N+](=O)[O-])OCF", "product": "O=[N+]([O-])NCC(=[OH+])OCF", "proton_affinity_kj_per_mol": 789.8}
{"substituent": "hydroxy", "molecule": "O=C(CO)OCF", "product": "OCC(=[OH+])OCF", "proton_affinity_kj_per_mol": 801.7}
{"substituent": "methylsulfonyl", "molecule": "CS(=O)(=O)CC(=O)OCF", "product": "CS(=O)(=O)CC(=[OH+])OCF", "proton_affinity_kj_per_mol": 807.0}
{"substituent": "isopropyl", "molecule": "CC(C)CC(=O)OCF", "product": "CC(C)CC(=[OH+])OCF", "proton_affinity_kj_per_mol": 808.0}
{"substituent": "phenyl", "molecule": "O=C(Cc1ccccc1)OCF", "product": "[OH+]=C(Cc1ccccc1)OCF", "proton_affinity_kj_per_mol": 829.8}
{"substituent": "carboxy", "molecule": "O=C(O)CC(=O)OCF", "product": "O=C(O)CC(=[OH+])OCF", "proton_affinity_kj_per_mol": 833.6}